Computed interaction energies (gas phase, molecules kept rigid in the shapes that they have in contact, zero with the same shapes far apart, from a machine-learned potential, ±0.4 kJ/mol)

C/C=N/N and Br, N···Br

{"distance_angstrom": 2.78, "energy_kj_per_mol": -15}
{"distance_angstrom": 2.98, "energy_kj_per_mol": -34}
{"distance_angstrom": 3.18, "energy_kj_per_mol": -38}
{"distance_angstrom": 3.38, "energy_kj_per_mol": -35}
{"distance_angstrom": 3.58, "energy_kj_per_mol": -31}
{"distance_angstrom": 3.88, "energy_kj_per_mol": -23}
{"distance_angstrom": 4.18, "energy_kj_per_mol": -17}
{"distance_angstrom": 4.68, "energy_kj_per_mol": -10}
{"distance_angstrom": 5.18, "energy_kj_per_mol": -6}
{"distance_angstrom": 6.18, "energy_kj_per_mol": -2}
{"distance_angstrom": 7.18, "energy_kj_per_mol": -1}
{"distance_angstrom": 9.18, "energy_kj_per_mol": 0}

Clc1ccccc1 and OO, Cl···H

{"distance_angstrom": 2.34, "energy_kj_per_mol": -9}
{"distance_angstrom": 2.54, "energy_kj_per_mol": -17}
{"distance_angstrom": 2.74, "energy_kj_per_mol": -19}
{"distance_angstrom": 2.94, "energy_kj_per_mol": -18}
{"distance_angstrom": 3.14, "energy_kj_per_mol": -16}
{"distance_angstrom": 3.44, "energy_kj_per_mol": -12}
{"distance_angstrom": 3.74, "energy_kj_per_mol": -9}
{"distance_angstrom": 4.24, "energy_kj_per_mol": -6}
{"distance_angstrom": 4.74, "energy_kj_per_mol": -3}
{"distance_angstrom": 5.74, "energy_kj_per_mol": -1}
{"distance_angstrom": 6.74, "energy_kj_per_mol": -1}
{"distance_angstrom": 8.74, "energy_kj_per_mol": 0}

C=C(O)CSC and CN(C)C, C···N

{"distance_angstrom": 3.00, "energy_kj_per_mol": -8}
{"distance_angstrom": 3.20, "energy_kj_per_mol": -18}
{"distance_angstrom": 3.40, "energy_kj_per_mol": -21}
{"distance_angstrom": 3.60, "energy_kj_per_mol": -19}
{"distance_angstrom": 3.80, "energy_kj_per_mol": -17}
{"distance_angstrom": 4.10, "energy_kj_per_mol": -13}
{"distance_angstrom": 4.40, "energy_kj_per_mol": -9}
{"distance_angstrom": 4.90, "energy_kj_per_mol": -6}
{"distance_angstrom": 5.40, "energy_kj_per_mol": -3}
{"distance_angstrom": 6.40, "energy_kj_per_mol": -1}
{"distance_angstrom": 7.40, "energy_kj_per_mol": -1}
{"distance_angstrom": 9.40, "energy_kj_per_mol": 0}

C[SiH2]CC#N and CCO, C···O

{"distance_angstrom": 2.57, "energy_kj_per_mol": -10}
{"distance_angstrom": 2.77, "energy_kj_per_mol": -20}
{"distance_angstrom": 2.97, "energy_kj_per_mol": -22}
{"distance_angstrom": 3.17, "energy_kj_per_mol": -21}
{"distance_angstrom": 3.37, "energy_kj_per_mol": -19}
{"distance_angstrom": 3.67, "energy_kj_per_mol": -15}
{"distance_angstrom": 3.97, "energy_kj_per_mol": -11}
{"distance_angstrom": 4.47, "energy_kj_per_mol": -7}
{"distance_angstrom": 4.97, "energy_kj_per_mol": -5}
{"distance_angstrom": 5.97, "energy_kj_per_mol": -2}
{"distance_angstrom": 6.97, "energy_kj_per_mol": -1}
{"distance_angstrom": 8.97, "energy_kj_per_mol": -1}